Electron affinities of radicals, computed (isolated molecules, 298.15 K, from a machine-learned potential, ±0.4 kcal/mol):

radical: anion, electron affinity (kcal/mol)
- [C]#CCC(Cl)CC: [C-]#CCC(Cl)CC, 74.5